Calculated isomers (gas phase, 298.15 K)

C7H11NO3 (±0.9 kJ/mol)

isomer	enthalpy above the lowest of these (kJ/mol)
C=C(N)CO/C=C\OC(C)=O	0
C=C(N)CO/C=C/OC(C)=O	3

C15H27N3O (±3 kJ/mol)

isomer	enthalpy above the lowest of these (kJ/mol)
O=C(NC1CCCCC1)N1CCC[C@H]2NCCC[C@@H]21	0
CN([C@H]1CCCO1)[C@@H]1CCC[C@H](CN)CC[C@H]1C#N	195
CC(C)N(O)c1ccn(C[C@H]2CCCCCNC2)c1	313

C18H27N (±1.2 kJ/mol)

isomer	enthalpy above the lowest of these (kJ/mol)
C[C@H](c1ccccc1)[C@@H]1CC[C@H]2CC[C@H]2[C@H]1N(C)C	0
C[C@H](c1ccccc1)[C@H]1CC[C@H]2CC[C@H]2[C@@H]1N(C)C	4
C[C@H](c1ccccc1)[C@@H]1CC[C@H]2CC[C@H]2[C@@H]1N(C)C	7
C[C@H](c1ccccc1)[C@H]1CC[C@@H]2CC[C@@H]2[C@H]1N(C)C	8

C14H18FN3O4S (±1.4 kJ/mol)

isomer	enthalpy above the lowest of these (kJ/mol)
COC(=O)[C@H]1[C@@H](/C=C(/F)C(N)=O)S[C@@H](Cc2ccn[nH]2)O[C@H]1C	0
COC(=O)[C@H]1[C@H](C)O[C@@H](Cc2ccn[nH]2)S[C@H]1/C=C(/F)C(N)=O	6
COC(=O)[C@H]1[C@@H](C)O[C@H](Cc2ccn[nH]2)S[C@@H]1/C=C(/F)C(N)=O	22
COC(=O)[C@H]1[C@@H](/C=C(/F)C(N)=O)S[C@H](Cc2ccn[nH]2)O[C@H]1C	25

C4H8BBrO3 (±1.7 kJ/mol)

isomer	enthalpy above the lowest of these (kJ/mol)
CC(=O)[C@H](Br)CB(O)O	0
O=CC[C@H](Br)CB(O)O	31
OB(O)C[C@H](Br)[C@H]1CO1	112

C13H19N3O3S (±1.3 kJ/mol)

isomer	enthalpy above the lowest of these (kJ/mol)
CO[C@H]1C[C@@H]2CCCC[C@H]2[C@@H]1S(=O)(=O)c1cncnn1	0
CO[C@H]1C[C@H]2CCCC[C@@H]2[C@H]1S(=O)(=O)c1cncnn1	6
CO[C@H]1C[C@@H]2CCCC[C@H]2[C@H]1S(=O)(=O)c1cncnn1	19
CO[C@H]1C[C@H]2CCCC[C@H]2[C@H]1S(=O)(=O)c1cncnn1	23